## Computed bond lengths and angles (gas phase, atoms numbered as in the SMILES, hydrogens last)

### CC#CNC(=S)NS

{"bond": "C1-C2", "length_angstrom": 1.458}
{"bond": "C2#C3", "length_angstrom": 1.203}
{"bond": "C3-N4", "length_angstrom": 1.352}
{"bond": "N4-C5", "length_angstrom": 1.360}
{"bond": "C5=S6", "length_angstrom": 1.644}
{"bond": "C5-N7", "length_angstrom": 1.377}
{"bond": "N7-S8", "length_angstrom": 1.681}
{"bond": "C1-H9", "length_angstrom": 1.088}
{"bond": "C1-H10", "length_angstrom": 1.088}
{"bond": "C1-H11", "length_angstrom": 1.088}
{"bond": "N4-H12", "length_angstrom": 1.010}
{"bond": "N7-H13", "length_angstrom": 1.006}
{"bond": "S8-H14", "length_angstrom": 1.347}

{"angle": "C1-C2-C3", "value_degrees": 178.3}
{"angle": "C2-C3-N4", "value_degrees": 178.7}
{"angle": "C3-N4-C5", "value_degrees": 123.3}
{"angle": "N4-C5-S6", "value_degrees": 125.2}
{"angle": "N4-C5-N7", "value_degrees": 114.2}
{"angle": "S6-C5-N7", "value_degrees": 120.6}
{"angle": "C5-N7-S8", "value_degrees": 126.9}

### CC#CNC(=S)NS(C)(=O)=O

{"bond": "C1-C2", "length_angstrom": 1.458}
{"bond": "C2#C3", "length_angstrom": 1.203}
{"bond": "C3-N4", "length_angstrom": 1.353}
{"bond": "N4-C5", "length_angstrom": 1.357}
{"bond": "C5=S6", "length_angstrom": 1.638}
{"bond": "C5-N7", "length_angstrom": 1.402}
{"bond": "N7-S8", "length_angstrom": 1.654}
{"bond": "S8-C9", "length_angstrom": 1.761}
{"bond": "S8=O10", "length_angstrom": 1.420}
{"bond": "S8=O11", "length_angstrom": 1.430}
{"bond": "C1-H12", "length_angstrom": 1.088}
{"bond": "C1-H13", "length_angstrom": 1.088}
{"bond": "C1-H14", "length_angstrom": 1.088}
{"bond": "N4-H15", "length_angstrom": 1.014}
{"bond": "N7-H16", "length_angstrom": 1.011}
{"bond": "C9-H17", "length_angstrom": 1.086}
{"bond": "C9-H18", "length_angstrom": 1.087}
{"bond": "C9-H19", "length_angstrom": 1.087}

{"angle": "C1-C2-C3", "value_degrees": 178.3}
{"angle": "C2-C3-N4", "value_degrees": 178.5}
{"angle": "C3-N4-C5", "value_degrees": 122.7}
{"angle": "N4-C5-S6", "value_degrees": 125.7}
{"angle": "N4-C5-N7", "value_degrees": 113.7}
{"angle": "S6-C5-N7", "value_degrees": 120.6}
{"angle": "C5-N7-S8", "value_degrees": 126.4}
{"angle": "N7-S8-C9", "value_degrees": 104.6}
{"angle": "N7-S8-O10", "value_degrees": 105.4}
{"angle": "N7-S8-O11", "value_degrees": 107.3}
{"angle": "C9-S8-O10", "value_degrees": 109.2}
{"angle": "C9-S8-O11", "value_degrees": 107.6}
{"angle": "O10-S8-O11", "value_degrees": 121.5}